Reaction enthalpies from bond strengths, computed (isolated molecules, 298.15 K, bond dissociation enthalpies in kcal/mol, from a machine-learned potential, ±0.5 kcal/mol):

CC(=O)NCCOC=O + chloromethane (CCl) -> methane (C) + CC(=O)NCC(Cl)OC=O: ΔH -3.3 kcal/mol
  broken: H-C in CC(=O)NCCOC=O 99.9, C-Cl in chloromethane (CCl) 83.6
  formed: H-C in methane (C) 104.7, C-Cl in CC(=O)NCC(Cl)OC=O 82.1